Computed conformers of C=CC[C@H](COC)[C@@H](n1cnnn1)S(=O)(=O)CO (gas phase, atoms numbered as in the SMILES, hydrogens last, ±0.004 eV)

| conformer | shape | ΔE (eV) |
| --- | --- | --- |
| 1 | C1-C2-C3-C4 118°; C2-C3-C4-C5 -60°; C3-C4-C5-O6 -63°; C4-C5-O6-C7 -177°; C3-C4-C8-N9 -180° | 0.000 |
| 2 | C1-C2-C3-C4 -120°; C2-C3-C4-C5 -173°; C3-C4-C5-O6 -176°; C4-C5-O6-C7 167°; C3-C4-C8-N9 67°; hydrogen bond O18-H···O15 2.20 Å | 0.064 |
| 3 | C1-C2-C3-C4 -106°; C2-C3-C4-C5 -52°; C3-C4-C5-O6 -58°; C4-C5-O6-C7 -169°; C3-C4-C8-N9 179° | 0.087 |
| 4 | C1-C2-C3-C4 -116°; C2-C3-C4-C5 -171°; C3-C4-C5-O6 82°; C4-C5-O6-C7 -174°; C3-C4-C8-N9 60° | 0.102 |
| 5 | C1-C2-C3-C4 -108°; C2-C3-C4-C5 -65°; C3-C4-C5-O6 -178°; C4-C5-O6-C7 178°; C3-C4-C8-N9 -81°; hydrogen bond O18-H···N13 2.21 Å | 0.126 |